# Calculated reaction enthalpies from bond strengths (gas phase, 298.15 K, bond dissociation enthalpies in kcal/mol, machine-learned potential, ±0.5 kcal/mol)

OB(O)C1CCCC1Cl + chlorine, ClCl -> OB(O)C1CCCC1(Cl)Cl + hydrogen chloride, Cl; broken C-H in OB(O)C1CCCC1Cl 94.8, Cl-Cl in chlorine, ClCl 57.8; formed C-Cl in OB(O)C1CCCC1(Cl)Cl 73.7, H-Cl in hydrogen chloride, Cl 103.0; ΔH 152.6 - 176.7 = -24.1 kcal/mol